Calculated conformers (gas phase, atoms numbered as in the SMILES, hydrogens last, machine-learned potential, ±0.1 kcal/mol):

**C[S@@](=O)[C@](N)(C#N)CC(F)F**

{"conformer": "1", "shape": "C1-S2-C4-N5 -174°; S2-C4-N5-H15 51°; S2-C4-C8-C9 -168°; C4-C8-C9-F10 178°", "relative_energy_kcal_per_mol": 0.00}
{"conformer": "2", "shape": "C1-S2-C4-N5 -177°; S2-C4-N5-H15 -57°; S2-C4-C8-C9 -162°; C4-C8-C9-F10 -159°", "relative_energy_kcal_per_mol": 0.90}
{"conformer": "3", "shape": "C1-S2-C4-N5 73°; S2-C4-N5-H15 72°; S2-C4-C8-C9 171°; C4-C8-C9-F10 59°", "relative_energy_kcal_per_mol": 1.07}
{"conformer": "4", "shape": "C1-S2-C4-N5 -176°; S2-C4-N5-H15 -56°; S2-C4-C8-C9 -58°; C4-C8-C9-F10 -179°", "relative_energy_kcal_per_mol": 1.71}
{"conformer": "5", "shape": "C1-S2-C4-N5 77°; S2-C4-N5-H15 -65°; S2-C4-C8-C9 -52°; C4-C8-C9-F10 -56°", "relative_energy_kcal_per_mol": 1.87}

19
C[S@@](=O)[C@](N)(C#N)CC(F)F conformer 1, 0.00 kcal/mol
C 0.8308 2.3169 -0.4036
S -0.8495 1.6865 -0.3985
O -1.1971 1.3480 -1.7993
C -0.5636 -0.0067 0.3944
N -1.8288 -0.7005 0.3364
C -0.1722 0.2660 1.7751
N 0.1334 0.6031 2.8386
C 0.4860 -0.7682 -0.4055
C 0.5772 -2.2248 -0.0204
F 1.4958 -2.8245 -0.8222
F 1.0247 -2.3366 1.2562
H 1.2373 2.2779 0.6062
H 1.4247 1.7374 -1.1055
H 0.7678 3.3492 -0.7382
H -2.1734 -0.6615 -0.6188
H -2.5166 -0.2608 0.9351
H 0.2097 -0.7013 -1.4598
H 1.4743 -0.3333 -0.2717
H -0.3605 -2.7667 -0.0985

19
C[S@@](=O)[C@](N)(C#N)CC(F)F conformer 2, 0.90 kcal/mol
C 1.1173 -1.9628 1.1153
S 1.5454 -0.2192 1.1389
O 2.5212 0.0061 0.0489
C -0.0578 0.5154 0.4563
N 0.1313 1.9364 0.3359
C -1.1027 0.2235 1.4388
N -1.8836 -0.0661 2.2421
C -0.3587 -0.1112 -0.9015
C -1.3531 0.6905 -1.7146
F -1.9127 -0.1262 -2.6459
F -0.7173 1.6785 -2.3921
H 1.0001 -2.2869 0.0843
H 0.2130 -2.1265 1.6996
H 1.9537 -2.4856 1.5724
H 0.3858 2.3547 1.2218
H 0.8640 2.1278 -0.3379
H 0.5732 -0.1800 -1.4670
H -0.7671 -1.1096 -0.7663
H -2.1523 1.1411 -1.1288

19
C[S@@](=O)[C@](N)(C#N)CC(F)F conformer 3, 1.07 kcal/mol
C 0.3325 -2.5887 0.9486
S 1.1135 -1.4790 -0.2188
O 0.7462 -1.9286 -1.5757
C 0.0925 0.0486 0.1718
N 0.5861 0.4846 1.4631
C -1.3172 -0.3244 0.2825
N -2.4336 -0.6212 0.3460
C 0.3021 0.9800 -1.0269
C -0.6088 2.1800 -1.0290
F -0.4273 2.9180 0.1056
F -0.2893 2.9781 -2.0750
H 0.3514 -2.1314 1.9350
H -0.6825 -2.7890 0.6116
H 0.9243 -3.5001 0.9360
H 1.5135 0.8761 1.3528
H -0.0041 1.2153 1.8392
H 0.1324 0.4184 -1.9467
H 1.3354 1.3307 -1.0251
H -1.6671 1.9326 -1.0950

19
C[S@@](=O)[C@](N)(C#N)CC(F)F conformer 4, 1.71 kcal/mol
C -0.3140 1.6054 -1.5996
S 0.6168 1.5736 -0.0634
O -0.3185 1.9445 1.0247
C 0.8741 -0.2902 0.1200
N 1.5420 -0.5269 1.3707
C 1.7590 -0.6426 -0.9956
N 2.4290 -0.8411 -1.9175
C -0.4175 -1.1100 0.0139
C -1.5197 -0.7737 0.9969
F -2.5559 -1.6161 0.7413
F -1.1126 -1.0237 2.2710
H 0.2572 1.1092 -2.3829
H -1.2845 1.1387 -1.4502
H -0.4476 2.6553 -1.8474
H 2.4113 -0.0127 1.4314
H 0.9442 -0.2636 2.1437
H -0.1526 -2.1558 0.1721
H -0.8316 -1.0194 -0.9884
H -1.8793 0.2492 0.9592

**C[S@@](=O)[C@@](N)(C#N)CCC(=O)O**

{"conformer": "1", "shape": "C1-S2-C4-N5 -71°; S2-C4-N5-H16 78°; S2-C4-C8-C9 179°; C4-C8-C9-C10 179°; C8-C9-C10-O11 -5°; hydrogen bond N5-H···O3 2.25 Å", "relative_energy_kcal_per_mol": 0.00}
{"conformer": "2", "shape": "C1-S2-C4-N5 -68°; S2-C4-N5-H16 -46°; S2-C4-C8-C9 -65°; C4-C8-C9-C10 -176°; C8-C9-C10-O11 4°", "relative_energy_kcal_per_mol": 0.79}
{"conformer": "3", "shape": "C1-S2-C4-N5 -69°; S2-C4-N5-H16 -35°; S2-C4-C8-C9 66°; C4-C8-C9-C10 -87°; C8-C9-C10-O11 -17°; hydrogen bond N5-H···O3 2.20 Å", "relative_energy_kcal_per_mol": 1.37}
{"conformer": "4", "shape": "C1-S2-C4-N5 -158°; S2-C4-N5-H16 -66°; S2-C4-C8-C9 180°; C4-C8-C9-C10 179°; C8-C9-C10-O11 -3°", "relative_energy_kcal_per_mol": 1.42}
{"conformer": "5", "shape": "C1-S2-C4-N5 -66°; S2-C4-N5-H16 -57°; S2-C4-C8-C9 53°; C4-C8-C9-C10 66°; C8-C9-C10-O11 85°; hydrogen bond O12-H···O3 1.75 Å", "relative_energy_kcal_per_mol": 2.42}

**C[S@@](=O)[C@](N)(C#N)CCC(=O)O**

{"conformer": "1", "shape": "C1-S2-C4-N5 -176°; S2-C4-N5-H16 -58°; S2-C4-C8-C9 -169°; C4-C8-C9-C10 82°; C8-C9-C10-O11 20°", "relative_energy_kcal_per_mol": 0.00}
{"conformer": "2", "shape": "C1-S2-C4-N5 -72°; S2-C4-N5-H16 -40°; S2-C4-C8-C9 180°; C4-C8-C9-C10 83°; C8-C9-C10-O11 14°", "relative_energy_kcal_per_mol": 0.51}
{"conformer": "3", "shape": "C1-S2-C4-N5 -178°; S2-C4-N5-H16 50°; S2-C4-C8-C9 -65°; C4-C8-C9-C10 94°; C8-C9-C10-O11 25°", "relative_energy_kcal_per_mol": 1.45}
{"conformer": "4", "shape": "C1-S2-C4-N5 -174°; S2-C4-N5-H16 56°; S2-C4-C8-C9 -171°; C4-C8-C9-C10 74°; C8-C9-C10-O11 -148°", "relative_energy_kcal_per_mol": 1.54}
{"conformer": "5", "shape": "C1-S2-C4-N5 -175°; S2-C4-N5-H16 56°; S2-C4-C8-C9 -173°; C4-C8-C9-C10 -178°; C8-C9-C10-O11 -119°", "relative_energy_kcal_per_mol": 1.78}

**C[S@@](=O)[C@@](N)(C#N)CCl**

{"conformer": "1", "shape": "C1-S2-C4-N5 -71°; S2-C4-N5-H13 -35°; S2-C4-C8-Cl9 -63°; hydrogen bond N5-H···O3 2.19 Å", "relative_energy_kcal_per_mol": 0.00}
{"conformer": "2", "shape": "C1-S2-C4-N5 -63°; S2-C4-N5-H13 -167°; S2-C4-C8-Cl9 175°; hydrogen bond N5-H···O3 2.27 Å", "relative_energy_kcal_per_mol": 0.47}
{"conformer": "3", "shape": "C1-S2-C4-N5 -63°; S2-C4-N5-H13 -49°; S2-C4-C8-Cl9 -66°; hydrogen bond N5-H···O3 2.24 Å", "relative_energy_kcal_per_mol": 1.46}
{"conformer": "4", "shape": "C1-S2-C4-N5 -159°; S2-C4-N5-H13 49°; S2-C4-C8-Cl9 61°", "relative_energy_kcal_per_mol": 1.85}
{"conformer": "5", "shape": "C1-S2-C4-N5 -86°; S2-C4-N5-H13 -43°; S2-C4-C8-Cl9 60°; hydrogen bond N5-H···O3 2.25 Å", "relative_energy_kcal_per_mol": 2.09}

16
C[S@@](=O)[C@@](N)(C#N)CCl conformer 1, 0.00 kcal/mol
C 1.1382 1.2299 -1.3681
S 1.2233 0.5767 0.2989
O 0.7859 1.6733 1.2017
C -0.3635 -0.4767 0.2344
N -1.5157 0.3773 0.2263
C -0.3189 -1.3404 -0.9389
N -0.2504 -1.9772 -1.9021
C -0.3885 -1.2687 1.5401
Cl 0.9818 -2.3831 1.6864
H 1.9208 1.9827 -1.4230
H 0.1689 1.6975 -1.5301
H 1.3278 0.4349 -2.0860
H -1.3120 1.1861 0.8129
H -1.7410 0.6984 -0.7050
H -1.3068 -1.8444 1.5830
H -0.3499 -0.5663 2.3696

16
C[S@@](=O)[C@@](N)(C#N)CCl conformer 2, 0.47 kcal/mol
C -2.1338 0.7180 0.0378
S -1.1808 -0.7786 0.2793
O -1.2952 -1.5724 -0.9670
C 0.5263 -0.0064 0.1251
N 0.6099 0.5112 -1.2140
C 0.6331 1.0588 1.1232
N 0.6708 1.8685 1.9484
C 1.4762 -1.1584 0.4615
Cl 3.1660 -0.6649 0.2207
H -3.1670 0.3884 -0.0374
H -1.8049 1.1974 -0.8800
H -2.0047 1.3689 0.8999
H 1.5694 0.7465 -1.4360
H 0.2949 -0.2166 -1.8507
H 1.2718 -1.9905 -0.2076
H 1.3679 -1.4698 1.4970

16
C[S@@](=O)[C@@](N)(C#N)CCl conformer 3, 1.46 kcal/mol
C -0.0007 -0.8546 2.0581
S -1.1176 -0.5035 0.7023
O -1.8168 0.7640 1.0310
C 0.1793 0.0783 -0.5243
N 0.7643 1.2582 0.0644
C 1.1804 -0.9726 -0.7020
N 1.9638 -1.8154 -0.8188
C -0.5682 0.3800 -1.8246
Cl -1.2691 -1.0672 -2.5740
H -0.6430 -1.0735 2.9075
H 0.6010 -1.7261 1.8072
H 0.6179 0.0182 2.2474
H 0.0100 1.8708 0.3640
H 1.3547 1.7448 -0.5971
H -1.3751 1.0744 -1.6010
H 0.1191 0.8242 -2.5400

16
C[S@@](=O)[C@@](N)(C#N)CCl conformer 4, 1.85 kcal/mol
C 1.5664 -0.8477 1.1712
S 1.2355 0.6411 0.2270
O 2.1187 0.6085 -0.9610
C -0.4704 0.1976 -0.4835
N -0.6835 1.0146 -1.6414
C -0.4513 -1.2157 -0.8680
N -0.4103 -2.3478 -1.1028
C -1.5715 0.3909 0.5531
Cl -1.6658 2.0797 1.0989
H 1.6254 -1.6978 0.4958
H 2.5216 -0.6828 1.6633
H 0.7888 -0.9893 1.9211
H 0.1301 0.9605 -2.2458
H -0.8048 1.9802 -1.3592
H -2.5280 0.1395 0.1045
H -1.4010 -0.2314 1.4265

**C[S@@](=O)[C@](N)(C#N)CCl**

{"conformer": "1", "shape": "C1-S2-C4-N5 76°; S2-C4-N5-H13 -65°; S2-C4-C8-Cl9 -66°", "relative_energy_kcal_per_mol": 0.00}
{"conformer": "2", "shape": "C1-S2-C4-N5 75°; S2-C4-N5-H13 -171°; S2-C4-C8-Cl9 -175°", "relative_energy_kcal_per_mol": 0.24}
{"conformer": "3", "shape": "C1-S2-C4-N5 -177°; S2-C4-N5-H13 53°; S2-C4-C8-Cl9 86°", "relative_energy_kcal_per_mol": 0.90}
{"conformer": "4", "shape": "C1-S2-C4-N5 -177°; S2-C4-N5-H13 177°; S2-C4-C8-Cl9 -168°", "relative_energy_kcal_per_mol": 0.92}
{"conformer": "5", "shape": "C1-S2-C4-N5 -71°; S2-C4-N5-H13 -38°; S2-C4-C8-Cl9 52°; hydrogen bond N5-H···O3 2.10 Å", "relative_energy_kcal_per_mol": 1.17}

16
C[S@@](=O)[C@](N)(C#N)CCl conformer 1, 0.00 kcal/mol
C 0.9774 -1.6826 -0.9795
S 1.3394 -0.2792 0.0825
O 2.0727 0.6996 -0.7460
C -0.4329 0.3595 0.2633
N -1.2177 -0.4328 1.1659
C -1.0544 0.3916 -1.0605
N -1.5088 0.3859 -2.1242
C -0.2994 1.7993 0.7513
Cl 0.4070 1.8471 2.3824
H 0.5865 -1.3241 -1.9294
H 1.9295 -2.1860 -1.1263
H 0.2818 -2.3615 -0.4887
H -1.3625 -1.3746 0.8328
H -0.7938 -0.4502 2.0845
H 0.3583 2.3532 0.0881
H -1.2831 2.2548 0.8039

16
C[S@@](=O)[C@](N)(C#N)CCl conformer 2, 0.24 kcal/mol
C -0.3171 1.0526 1.9724
S -0.5205 -0.5658 1.2370
O -1.9657 -0.8000 1.0508
C 0.2042 -0.1685 -0.4466
N 1.6314 -0.0980 -0.2286
C -0.2933 1.1229 -0.9159
N -0.7035 2.1518 -1.2480
C -0.3012 -1.2943 -1.3482
Cl 0.4105 -1.1574 -2.9695
H 0.7253 1.3495 1.8813
H -0.9832 1.7512 1.4710
H -0.5957 0.9398 3.0170
H 2.0940 0.2539 -1.0576
H 1.9956 -1.0247 -0.0429
H 0.0012 -2.2541 -0.9341
H -1.3820 -1.2591 -1.4381

16
C[S@@](=O)[C@](N)(C#N)CCl conformer 3, 0.90 kcal/mol
C -0.1341 -0.8177 -1.9601
S 0.8709 -1.0101 -0.4899
O 2.0997 -0.2035 -0.6910
C -0.0800 0.0022 0.7900
N 0.7247 -0.0503 1.9921
C -1.3655 -0.6530 1.0006
N -2.3474 -1.2531 1.1186
C -0.1779 1.4722 0.3843
Cl -1.5389 1.8489 -0.6876
H 0.3141 -1.4715 -2.7048
H -0.0975 0.2159 -2.2899
H -1.1543 -1.1326 -1.7475
H 1.6706 0.2391 1.7603
H 0.7711 -0.9950 2.3542
H 0.7485 1.7497 -0.1173
H -0.3038 2.0588 1.2880

16
C[S@@](=O)[C@](N)(C#N)CCl conformer 4, 0.92 kcal/mol
C -1.6368 0.5359 1.2580
S 0.0702 0.0505 1.5378
O 0.0658 -1.4015 1.8269
C 0.6953 0.1479 -0.2278
N 2.0563 -0.3095 -0.0742
C 0.6595 1.5575 -0.6178
N 0.5529 2.6765 -0.8908
C -0.1954 -0.7019 -1.1330
Cl 0.5605 -0.9251 -2.7279
H -1.6675 1.5016 0.7556
H -2.1496 -0.2372 0.6918
H -2.0818 0.6204 2.2463
H 2.5100 -0.3547 -0.9782
H 2.0411 -1.2445 0.3207
H -0.3218 -1.6820 -0.6791
H -1.1586 -0.2340 -1.3083

**C[S@@](=O)[C@@](N)(C#N)CS**

{"conformer": "1", "shape": "C1-S2-C4-N5 -71°; S2-C4-N5-H13 -38°; S2-C4-C8-S9 -65°; C4-C8-S9-H17 -70°; hydrogen bond N5-H···O3 2.20 Å", "relative_energy_kcal_per_mol": 0.00}
{"conformer": "2", "shape": "C1-S2-C4-N5 -71°; S2-C4-N5-H13 -37°; S2-C4-C8-S9 -177°; C4-C8-S9-H17 -56°; hydrogen bond N5-H···O3 2.22 Å", "relative_energy_kcal_per_mol": 0.09}
{"conformer": "3", "shape": "C1-S2-C4-N5 -70°; S2-C4-N5-H13 -39°; S2-C4-C8-S9 -175°; C4-C8-S9-H17 77°; hydrogen bond N5-H···O3 2.25 Å", "relative_energy_kcal_per_mol": 1.17}
{"conformer": "4", "shape": "C1-S2-C4-N5 -62°; S2-C4-N5-H13 -168°; S2-C4-C8-S9 -65°; C4-C8-S9-H17 -67°; hydrogen bond N5-H···O3 2.23 Å", "relative_energy_kcal_per_mol": 1.30}
{"conformer": "5", "shape": "C1-S2-C4-N5 -137°; S2-C4-N5-H13 -68°; S2-C4-C8-S9 -61°; C4-C8-S9-H17 -69°", "relative_energy_kcal_per_mol": 1.56}

17
C[S@@](=O)[C@@](N)(C#N)CS conformer 1, 0.00 kcal/mol
C -1.4418 1.7761 0.2176
S -1.1348 0.1356 0.8731
O -2.1815 -0.7488 0.2960
C 0.3504 -0.3081 -0.2368
N -0.0942 -0.5289 -1.5818
C 1.3388 0.7609 -0.1672
N 2.0997 1.6289 -0.0832
C 0.8998 -1.6248 0.3269
S 1.5746 -1.5300 1.9976
H -2.3817 2.0951 0.6610
H -1.5468 1.7253 -0.8646
H -0.6378 2.4471 0.5131
H -0.9907 -1.0120 -1.5399
H -0.2218 0.3383 -2.0858
H 0.0722 -2.3343 0.3692
H 1.6383 -2.0086 -0.3716
H 2.6575 -0.8119 1.6763

17
C[S@@](=O)[C@@](N)(C#N)CS conformer 2, 0.09 kcal/mol
C 1.4075 -1.6620 0.9779
S 1.5385 -0.0103 0.2960
O 2.0292 -0.1736 -1.0967
C -0.3199 0.3186 0.0074
N -0.7919 -0.4862 -1.0799
C -1.0266 0.0383 1.2515
N -1.5046 -0.2168 2.2737
C -0.3680 1.8013 -0.3642
S -2.0426 2.4221 -0.6252
H 2.4292 -2.0215 1.0707
H 0.8588 -2.2941 0.2820
H 0.9277 -1.6242 1.9530
H -0.0526 -0.5332 -1.7799
H -1.0198 -1.4261 -0.7863
H 0.0560 2.4005 0.4402
H 0.2419 1.9416 -1.2558
H -2.3629 1.5256 -1.5644

17
C[S@@](=O)[C@@](N)(C#N)CS conformer 3, 1.17 kcal/mol
C 2.1777 -0.4704 0.8395
S 1.2527 -0.5986 -0.6892
O 0.9027 -2.0332 -0.8482
C -0.4034 0.1223 -0.0638
N -1.0255 -0.7862 0.8442
C -0.1255 1.4179 0.5444
N 0.1596 2.4455 0.9935
C -1.2295 0.2737 -1.3462
S -2.8338 1.0650 -1.1053
H 2.3636 0.5759 1.0725
H 3.1148 -0.9911 0.6601
H 1.6276 -0.9699 1.6350
H -0.8771 -1.7336 0.5025
H -0.6548 -0.7117 1.7809
H -0.6579 0.8110 -2.1005
H -1.4306 -0.7285 -1.7238
H -2.3608 2.3119 -0.9954

17
C[S@@](=O)[C@@](N)(C#N)CS conformer 4, 1.30 kcal/mol
C 0.7241 1.4910 1.6847
S -0.7205 1.0587 0.7158
O -0.9040 2.1352 -0.2905
C 0.0777 -0.2957 -0.3076
N 1.1238 0.3558 -1.0598
C 0.6314 -1.3095 0.5896
N 1.0346 -2.1224 1.3076
C -1.0368 -0.8887 -1.1846
S -2.3675 -1.7382 -0.3073
H 0.4394 2.3792 2.2432
H 0.9527 0.6752 2.3679
H 1.5546 1.6961 1.0152
H 1.4763 -0.2532 -1.7867
H 0.7237 1.1869 -1.4890
H -0.5822 -1.5526 -1.9186
H -1.5043 -0.0602 -1.7180
H -1.6231 -2.7576 0.1381